Conformers, calculated (isolated molecules, atoms numbered as in the SMILES, hydrogens last, from a machine-learned potential, ±0.1 kcal/mol)

OCCc1nc(CC[C@@H]2CN[C@@H]3CCOCC[C@H]23)n[nH]1:

conformer: shape, ΔE (kcal/mol)
- 1: H21-O1-C2-C3 116°; O1-C2-C3-C4 -62°; C2-C3-C4-N5 -108°; N5-C6-C7-C8 106°; C6-C7-C8-C9 -53°; hydrogen bond O1-H···O15 1.81 Å, 0.00
- 2: H21-O1-C2-C3 43°; O1-C2-C3-C4 51°; C2-C3-C4-N5 -179°; N5-C6-C7-C8 102°; C6-C7-C8-C9 -58°; hydrogen bond O1-H···O15 1.91 Å; hydrogen bond N20-H···O1 2.21 Å, 2.12
- 3: H21-O1-C2-C3 -64°; O1-C2-C3-C4 -59°; C2-C3-C4-N5 -158°; N5-C6-C7-C8 -102°; C6-C7-C8-C9 80°; hydrogen bond N20-H···O1 2.17 Å, 5.67
- 4: H21-O1-C2-C3 177°; O1-C2-C3-C4 64°; C2-C3-C4-N5 138°; N5-C6-C7-C8 -61°; C6-C7-C8-C9 -61°; hydrogen bond N20-H···O1 2.22 Å, 6.00
- 5: H21-O1-C2-C3 58°; O1-C2-C3-C4 -66°; C2-C3-C4-N5 31°; N5-C6-C7-C8 69°; C6-C7-C8-C9 -176°; hydrogen bond O1-H···N5 2.05 Å, 6.25

OCCc1nc(CC[C@@H]2CN[C@H]3CCOCC[C@@H]23)n[nH]1:

- 1: H21-O1-C2-C3 -82°; O1-C2-C3-C4 77°; C2-C3-C4-N5 -88°; N5-C6-C7-C8 38°; C6-C7-C8-C9 72°; hydrogen bond O1-H···N11 1.92 Å; hydrogen bond N11-H···N5 2.14 Å, 0.00
- 2: H21-O1-C2-C3 57°; O1-C2-C3-C4 -66°; C2-C3-C4-N5 34°; N5-C6-C7-C8 -169°; C6-C7-C8-C9 -175°; hydrogen bond O1-H···N5 2.05 Å, 0.89
- 3: H21-O1-C2-C3 178°; O1-C2-C3-C4 -65°; C2-C3-C4-N5 -131°; N5-C6-C7-C8 67°; C6-C7-C8-C9 62°; hydrogen bond N20-H···O1 2.25 Å, 1.30
- 4: H21-O1-C2-C3 -59°; O1-C2-C3-C4 65°; C2-C3-C4-N5 -26°; N5-C6-C7-C8 67°; C6-C7-C8-C9 -179°; hydrogen bond O1-H···N5 2.06 Å, 2.76

OCCc1nc(CC[C@@H]2CN[C@H]3CCOCC[C@H]23)n[nH]1:

- 1: H21-O1-C2-C3 -60°; O1-C2-C3-C4 65°; C2-C3-C4-N5 -23°; N5-C6-C7-C8 107°; C6-C7-C8-C9 -58°; hydrogen bond O1-H···N5 2.07 Å, 0.00
- 2: H21-O1-C2-C3 -57°; O1-C2-C3-C4 65°; C2-C3-C4-N5 -30°; N5-C6-C7-C8 69°; C6-C7-C8-C9 -178°; hydrogen bond O1-H···N5 2.05 Å, 0.13
- 3: H21-O1-C2-C3 -59°; O1-C2-C3-C4 65°; C2-C3-C4-N5 -25°; N5-C6-C7-C8 61°; C6-C7-C8-C9 62°; hydrogen bond O1-H···N5 2.06 Å, 0.18
- 4: H21-O1-C2-C3 179°; O1-C2-C3-C4 65°; C2-C3-C4-N5 136°; N5-C6-C7-C8 107°; C6-C7-C8-C9 -58°; hydrogen bond N20-H···O1 2.22 Å, 0.65
- 5: H21-O1-C2-C3 178°; O1-C2-C3-C4 65°; C2-C3-C4-N5 138°; N5-C6-C7-C8 62°; C6-C7-C8-C9 64°; hydrogen bond N20-H···O1 2.21 Å, 0.91